## Bond lengths and angles, calculated (gas phase, atoms numbered as in the SMILES, hydrogens last)

### CC[C@H]1C=C[C@H](c2ccc(Cl)cc2)C=C1

bond: length (Å)
C1-C2: 1.522
C2-C3: 1.541
C3-C4: 1.499
C4=C5: 1.333
C5-C6: 1.503
C6-C7: 1.518
C7:C8: 1.391
C8:C9: 1.392
C9:C10: 1.386
C10-Cl11: 1.733
C10:C12: 1.390
C12:C13: 1.388
C6-C14: 1.503
C14=C15: 1.333
C15-C3: 1.499
C13:C7: 1.395
C1-H16: 1.090
C1-H17: 1.089
C1-H18: 1.090
C2-H19: 1.092
C2-H20: 1.092
C3-H21: 1.097
C4-H22: 1.085
C5-H23: 1.084
C6-H24: 1.096
C8-H25: 1.083
C9-H26: 1.080
C12-H27: 1.080
C13-H28: 1.082
C14-H29: 1.084
C15-H30: 1.085

angle: value (degrees)
C1-C2-C3: 113.5
C2-C3-C4: 111.3
C2-C3-C15: 111.3
C4-C3-C15: 111.7
C3-C4-C5: 124.3
C4-C5-C6: 123.9
C5-C6-C7: 110.6
C5-C6-C14: 111.8
C7-C6-C14: 110.8
C6-C7-C8: 121.3
C6-C7-C13: 120.0
C8-C7-C13: 118.7
C7-C8-C9: 121.1
C8-C9-C10: 119.0

### CSCNC(=O)CCl

bond: length (Å)
C1-S2: 1.800
S2-C3: 1.805
C3-N4: 1.441
N4-C5: 1.348
C5=O6: 1.219
C5-C7: 1.519
C7-Cl8: 1.782
C1-H9: 1.087
C1-H10: 1.087
C1-H11: 1.087
C3-H12: 1.087
C3-H13: 1.088
N4-H14: 1.006
C7-H15: 1.085
C7-H16: 1.085

angle: value (degrees)
C1-S2-C3: 98.9
S2-C3-N4: 113.8
C3-N4-C5: 121.6
N4-C5-O6: 124.7
N4-C5-C7: 117.7
O6-C5-C7: 117.6
C5-C7-Cl8: 116.0

### C#Cc1ncccc1/C=C/[C@@H]1CC[C@H]2CNCC[C@@H]2O1

bond: length (Å)
C1#C2: 1.206
C2-C3: 1.436
C3:N4: 1.342
N4:C5: 1.329
C5:C6: 1.392
C6:C7: 1.383
C7:C8: 1.396
C8-C9: 1.466
C9=C10: 1.336
C10-C11: 1.493
C11-C12: 1.529
C12-C13: 1.525
C13-C14: 1.522
C14-C15: 1.527
C15-N16: 1.458
N16-C17: 1.460
C17-C18: 1.530
C18-C19: 1.512
C19-O20: 1.419
C8:C3: 1.408
O20-C11: 1.415
C19-C14: 1.522
C1-H21: 1.061
C5-H22: 1.082
C6-H23: 1.080
C7-H24: 1.081
C9-H25: 1.081
C10-H26: 1.085
C11-H27: 1.102
C12-H28: 1.093
C12-H29: 1.092
C13-H30: 1.095
C13-H31: 1.092
C14-H32: 1.097
C15-H33: 1.091
C15-H34: 1.095
N16-H35: 1.013
C17-H36: 1.094
C17-H37: 1.089
C18-H38: 1.091
C18-H39: 1.093
C19-H40: 1.103

angle: value (degrees)
C1-C2-C3: 179.3
C2-C3-N4: 115.9
C2-C3-C8: 120.2
N4-C3-C8: 123.9
C3-N4-C5: 117.6
N4-C5-C6: 123.4
C5-C6-C7: 118.5
C6-C7-C8: 119.9
C7-C8-C9: 122.7
C7-C8-C3: 116.7
C9-C8-C3: 120.7
C8-C9-C10: 124.2
C9-C10-C11: 124.3
C10-C11-C12: 111.6

### C#COB(O)[C@@]1(C(F)F)[C@@H](CCC)CCN[C@@H]1C#Cc1nnn[nH]1

bond: length (Å)
C1#C2: 1.200
C2-O3: 1.311
O3-B4: 1.391
B4-O5: 1.340
B4-C6: 1.600
C6-C7: 1.525
C7-F8: 1.362
C7-F9: 1.376
C6-C10: 1.562
C10-C11: 1.532
C11-C12: 1.526
C12-C13: 1.522
C10-C14: 1.531
C14-C15: 1.521
C15-N16: 1.457
N16-C17: 1.454
C17-C18: 1.471
C18#C19: 1.207
C19-C20: 1.414
C20:N21: 1.320
N21:N22: 1.357
N22:N23: 1.290
N23:N24: 1.340
C17-C6: 1.579
N24:C20: 1.345
C1-H25: 1.060
O5-H26: 0.960
C7-H27: 1.088
C10-H28: 1.099
C11-H29: 1.096
C11-H30: 1.089
C12-H31: 1.090
C12-H32: 1.093
C13-H33: 1.090
C13-H34: 1.090
C13-H35: 1.089
C14-H36: 1.090
C14-H37: 1.095
C15-H38: 1.093
C15-H39: 1.089
N16-H40: 1.011
C17-H41: 1.090
N24-H42: 1.005

angle: value (degrees)
C1-C2-O3: 175.8
C2-O3-B4: 121.4
O3-B4-O5: 116.9
O3-B4-C6: 116.8
O5-B4-C6: 126.2
B4-C6-C7: 109.7
B4-C6-C10: 111.6
B4-C6-C17: 110.4
C7-C6-C10: 110.4
C7-C6-C17: 106.0
C10-C6-C17: 108.5
C6-C7-F8: 109.6
C6-C7-F9: 112.8
F8-C7-F9: 105.2

### C#COB(O)[C@@]1(C(F)F)[C@H](CCC)CCN[C@H]1C#Cc1nnn[nH]1

bond: length (Å)
C1#C2: 1.203
C2-O3: 1.303
O3-B4: 1.394
B4-O5: 1.340
B4-C6: 1.589
C6-C7: 1.515
C7-F8: 1.369
C7-F9: 1.358
C6-C10: 1.569
C10-C11: 1.529
C11-C12: 1.525
C12-C13: 1.522
C10-C14: 1.526
C14-C15: 1.531
C15-N16: 1.474
N16-C17: 1.469
C17-C18: 1.463
C18#C19: 1.206
C19-C20: 1.415
C20:N21: 1.320
N21:N22: 1.355
N22:N23: 1.293
N23:N24: 1.337
C17-C6: 1.570
N24:C20: 1.345
C1-H25: 1.061
O5-H26: 0.975
C7-H27: 1.087
C10-H28: 1.094
C11-H29: 1.093
C11-H30: 1.093
C12-H31: 1.093
C12-H32: 1.093
C13-H33: 1.088
C13-H34: 1.090
C13-H35: 1.090
C14-H36: 1.089
C14-H37: 1.090
C15-H38: 1.090
C15-H39: 1.094
N16-H40: 1.012
C17-H41: 1.096
N24-H42: 1.014

angle: value (degrees)
C1-C2-O3: 175.7
C2-O3-B4: 120.7
O3-B4-O5: 119.4
O3-B4-C6: 119.3
O5-B4-C6: 121.3
B4-C6-C7: 113.3
B4-C6-C10: 109.4
B4-C6-C17: 104.5
C7-C6-C10: 112.0
C7-C6-C17: 108.9
C10-C6-C17: 108.4
C6-C7-F8: 110.7
C6-C7-F9: 110.7
F8-C7-F9: 105.9

### [N-]=[N+]=Cc1ccc(CN)cc1

bond: length (Å)
N1=N2: 1.139
N2=C3: 1.300
C3-C4: 1.453
C4:C5: 1.401
C5:C6: 1.385
C6:C7: 1.396
C7-C8: 1.505
C8-N9: 1.463
C7:C10: 1.392
C10:C11: 1.390
C11:C4: 1.397
C3-H12: 1.076
C5-H13: 1.082
C6-H14: 1.081
C8-H15: 1.095
C8-H16: 1.092
N9-H17: 1.012
N9-H18: 1.011
C10-H19: 1.083
C11-H20: 1.082

angle: value (degrees)
N1-N2-C3: 177.6
N2-C3-C4: 120.3
C3-C4-C5: 119.0
C3-C4-C11: 122.6
C5-C4-C11: 118.5
C4-C5-C6: 120.8
C5-C6-C7: 120.9
C6-C7-C8: 120.6
C6-C7-C10: 118.3
C8-C7-C10: 121.1
C7-C8-N9: 110.8
C7-C10-C11: 121.3
C10-C11-C4: 120.3